## Conformers (computed, gas phase, atoms numbered as in the SMILES, hydrogens last, machine-learned potential, ±0.1 kcal/mol)

### CC#CCC(=O)CCF

| conformer | shape | energy above the lowest (kcal/mol) |
| --- | --- | --- |
| 1 | C3-C4-C5-O6 -147°; C4-C5-C7-C8 171°; C5-C7-C8-F9 -180° | 0.00 |
| 2 | C3-C4-C5-O6 138°; C4-C5-C7-C8 -153°; C5-C7-C8-F9 71° | 0.09 |
| 3 | C3-C4-C5-O6 131°; C4-C5-C7-C8 -43°; C5-C7-C8-F9 -57° | 0.31 |
| 4 | C3-C4-C5-O6 -124°; C4-C5-C7-C8 -157°; C5-C7-C8-F9 72° | 0.70 |
| 5 | C3-C4-C5-O6 0°; C4-C5-C7-C8 180°; C5-C7-C8-F9 -180° | 1.24 |

### CC#CCC(=O)CCOC

| conformer | shape | energy above the lowest (kcal/mol) |
| --- | --- | --- |
| 1 | C3-C4-C5-O6 126°; C4-C5-C7-C8 -106°; C5-C7-C8-O9 62°; C7-C8-O9-C10 -177° | 0.00 |
| 2 | C3-C4-C5-O6 129°; C4-C5-C7-C8 -44°; C5-C7-C8-O9 -55°; C7-C8-O9-C10 179° | 0.17 |
| 3 | C3-C4-C5-O6 -148°; C4-C5-C7-C8 173°; C5-C7-C8-O9 179°; C7-C8-O9-C10 -179° | 0.32 |
| 4 | C3-C4-C5-O6 139°; C4-C5-C7-C8 -54°; C5-C7-C8-O9 -46°; C7-C8-O9-C10 -67° | 0.44 |
| 5 | C3-C4-C5-O6 -123°; C4-C5-C7-C8 -152°; C5-C7-C8-O9 71°; C7-C8-O9-C10 -173° | 0.89 |